Conformers of C=NCc1ccncc1 (computed, gas phase, atoms numbered as in the SMILES, hydrogens last, ±0.1 kcal/mol)

conformer	shape	ΔE (kcal/mol)
1	C1-N2-C3-C4 -127°; N2-C3-C4-C5 -25°	0.00
2	C1-N2-C3-C4 -125°; N2-C3-C4-C5 140°	0.04